Calculated heats of reaction (isolated molecules, 298.15 K, ±0.02 eV)

reaction: type | heat of reaction (eV) | ΔG (eV)
CS(=O)C1CC1F + chlorine, ClCl ⇌ CS(=O)C1CC1(F)Cl + hydrogen chloride, Cl: chlorination of a saturated carbon | -1.103 | -1.077
CS(=O)C1CC1F + hydrogen, [H][H] ⇌ CC(F)CS(C)=O: opening of the three-membered ring with hydrogen | -1.764 | -1.431
CS(=O)C1CC1F + chlorine, ClCl ⇌ CS(=O)C1(Cl)CC1F + hydrogen chloride, Cl: chlorination of a saturated carbon | -1.116 | -1.085
CS(=O)C1CC1F + hydrogen, [H][H] ⇌ CS(=O)CCCF: opening of the three-membered ring with hydrogen | -1.630 | -1.305